Heats of reaction (calculated, isolated molecules, 298.15 K, from a machine-learned potential, ±2 kJ/mol)

{"reaction": "CS(=O)[SiH2]CCF + ClCl (chlorine) → O=S(CCl)[SiH2]CCF + Cl (hydrogen chloride)", "type": "chlorination of a saturated carbon", "heat_of_reaction_kj_per_mol": -104, "delta_g_kj_per_mol": -104, "log10_k": 18.3}
{"reaction": "CS(=O)[SiH2]CCF + C (methane) → CC[SiH2]S(C)=O + CF (fluoromethane)", "type": "exchange of groups with methane", "heat_of_reaction_kj_per_mol": 28, "delta_g_kj_per_mol": 20, "log10_k": -3.5}
{"reaction": "CS(=O)[SiH2]CCF + C (methane) → CCF + C[SiH2]S(C)=O", "type": "exchange of groups with methane", "heat_of_reaction_kj_per_mol": 2, "delta_g_kj_per_mol": -10, "log10_k": 1.8}
{"reaction": "CS(=O)[SiH2]CCF + ClCl (chlorine) → CS(=O)[SiH2]CC(F)Cl + Cl (hydrogen chloride)", "type": "chlorination of a saturated carbon", "heat_of_reaction_kj_per_mol": -130, "delta_g_kj_per_mol": -128, "log10_k": 22.4}
{"reaction": "CCC(Cl)C#N + O (water) → CCC(O)C#N + Cl (hydrogen chloride)", "type": "exchange of chlorine for hydroxyl", "heat_of_reaction_kj_per_mol": 12, "delta_g_kj_per_mol": 14, "log10_k": -2.4}
{"reaction": "CCC(Cl)C#N → CC=CC#N + Cl (hydrogen chloride)", "type": "loss of hydrogen chloride", "heat_of_reaction_kj_per_mol": 31, "delta_g_kj_per_mol": -13, "log10_k": 2.3}
{"reaction": "CCC(Cl)C#N + ClCl (chlorine) → N#CC(Cl)CCCl + Cl (hydrogen chloride)", "type": "chlorination of a saturated carbon", "heat_of_reaction_kj_per_mol": -116, "delta_g_kj_per_mol": -114, "log10_k": 19.9}
{"reaction": "CCC(Cl)C#N + ClCl (chlorine) → CCC(Cl)(Cl)C#N + Cl (hydrogen chloride)", "type": "chlorination of a saturated carbon", "heat_of_reaction_kj_per_mol": -97, "delta_g_kj_per_mol": -94, "log10_k": 16.4}
{"reaction": "CCC(Cl)C#N + C (methane) → C#N (hydrogen cyanide) + CCC(C)Cl", "type": "exchange of groups with methane", "heat_of_reaction_kj_per_mol": 10, "delta_g_kj_per_mol": 10, "log10_k": -1.7}
{"reaction": "CCC(Cl)C#N + C (methane) → CC (ethane) + CC(Cl)C#N", "type": "exchange of groups with methane", "heat_of_reaction_kj_per_mol": 14, "delta_g_kj_per_mol": 11, "log10_k": -1.9}
{"reaction": "CCC(Cl)C#N + O (water) → CCC(Cl)C(N)=O", "type": "addition of water to the C≡N bond", "heat_of_reaction_kj_per_mol": -94, "delta_g_kj_per_mol": -46, "log10_k": 8.0}
{"reaction": "NCC(CO)CO → C=C(CN)CO + O (water)", "type": "loss of water", "heat_of_reaction_kj_per_mol": 35, "delta_g_kj_per_mol": -14, "log10_k": 2.4}
{"reaction": "NCC(CO)CO + ClCl (chlorine) → NCC(Cl)(CO)CO + Cl (hydrogen chloride)", "type": "chlorination of a saturated carbon", "heat_of_reaction_kj_per_mol": -137, "delta_g_kj_per_mol": -133, "log10_k": 23.3}
{"reaction": "NCC(CO)CO + ClCl (chlorine) → NC(Cl)C(CO)CO + Cl (hydrogen chloride)", "type": "chlorination of a saturated carbon", "heat_of_reaction_kj_per_mol": -158, "delta_g_kj_per_mol": -151, "log10_k": 26.5}
{"reaction": "NCC(CO)CO → NCC(C=O)CO + [H][H] (hydrogen)", "type": "loss of hydrogen from the alcohol", "heat_of_reaction_kj_per_mol": 64, "delta_g_kj_per_mol": 28, "log10_k": -4.9}
{"reaction": "NCC(CO)CO + C (methane) → CC(CN)CO + CO (methanol)", "type": "exchange of groups with methane", "heat_of_reaction_kj_per_mol": 23, "delta_g_kj_per_mol": 13, "log10_k": -2.3}
{"reaction": "NCC(CO)CO + C (methane) → CCN (ethylamine) + OCCCO", "type": "exchange of groups with methane", "heat_of_reaction_kj_per_mol": 23, "delta_g_kj_per_mol": 11, "log10_k": -2.0}
{"reaction": "C#CCC=CCC(=O)O + C (methane) → C#CC (propyne) + CC=CCC(=O)O", "type": "exchange of groups with methane", "heat_of_reaction_kj_per_mol": 4, "delta_g_kj_per_mol": -2, "log10_k": 0.4}
{"reaction": "C#CCC=CCC(=O)O + O (water) → C#CCCC(O)CC(=O)O", "type": "addition of water to the C=C bond", "heat_of_reaction_kj_per_mol": -61, "delta_g_kj_per_mol": -11, "log10_k": 1.9}
{"reaction": "C#CCC=CCC(=O)O → C#CCC=CC + O=C=O (carbon dioxide)", "type": "loss of carbon dioxide", "heat_of_reaction_kj_per_mol": -33, "delta_g_kj_per_mol": -77, "log10_k": 13.5}
{"reaction": "C#CCC=CCC(=O)O + Br (hydrogen bromide) → C#CCC(Br)CCC(=O)O", "type": "addition of hydrogen bromide to the C=C bond", "heat_of_reaction_kj_per_mol": -79, "delta_g_kj_per_mol": -31, "log10_k": 5.5}
{"reaction": "C#CCC=CCC(=O)O + [H][H] (hydrogen) → C#CCCCCC(=O)O", "type": "hydrogenation of the C=C bond", "heat_of_reaction_kj_per_mol": -127, "delta_g_kj_per_mol": -89, "log10_k": 15.5}
{"reaction": "C#CCC=CCC(=O)O + BrBr (bromine) → C#CCC(Br)C(Br)CC(=O)O", "type": "addition of bromine to the C=C bond", "heat_of_reaction_kj_per_mol": -123, "delta_g_kj_per_mol": -72, "log10_k": 12.6}
{"reaction": "C#CCC=CCC(=O)O + O (water) → C#CCC(O)CCC(=O)O", "type": "addition of water to the C=C bond", "heat_of_reaction_kj_per_mol": -56, "delta_g_kj_per_mol": -5, "log10_k": 0.9}
{"reaction": "C#CCC=CCC(=O)O + [H][H] (hydrogen) → C=CCC=CCC(=O)O", "type": "hydrogenation of the C#C bond to C=C", "heat_of_reaction_kj_per_mol": -170, "delta_g_kj_per_mol": -133, "log10_k": 23.3}
{"reaction": "C#CC(C)CNC(C)=O + [H][H] (hydrogen) → C=CC(C)CNC(C)=O", "type": "hydrogenation of the C#C bond to C=C", "heat_of_reaction_kj_per_mol": -167, "delta_g_kj_per_mol": -130, "log10_k": 22.8}
{"reaction": "C#CC(C)CNC(C)=O + ClCl (chlorine) → C#CC(C)CNC(=O)CCl + Cl (hydrogen chloride)", "type": "chlorination of a saturated carbon", "heat_of_reaction_kj_per_mol": -112, "delta_g_kj_per_mol": -107, "log10_k": 18.8}
{"reaction": "C#CC(C)CNC(C)=O + ClCl (chlorine) → C#CC(C)C(Cl)NC(C)=O + Cl (hydrogen chloride)", "type": "chlorination of a saturated carbon", "heat_of_reaction_kj_per_mol": -127, "delta_g_kj_per_mol": -124, "log10_k": 21.7}
{"reaction": "C#CC(C)CNC(C)=O + O (water) → C#CC(C)CN + CC(=O)O (acetic acid)", "type": "hydrolysis of the C(=O)-N bond", "heat_of_reaction_kj_per_mol": 26, "delta_g_kj_per_mol": 22, "log10_k": -3.8}
{"reaction": "C#CC(C)CNC(C)=O + C (methane) → C#CC(C)C (isopropylacetylene) + CNC(C)=O (N-methylacetamide)", "type": "exchange of groups with methane", "heat_of_reaction_kj_per_mol": 25, "delta_g_kj_per_mol": 13, "log10_k": -2.3}
{"reaction": "C=C(C)C1C=C1 + Br (hydrogen bromide) → CC(C)(Br)C1C=C1", "type": "addition of hydrogen bromide to the C=C bond", "heat_of_reaction_kj_per_mol": -81, "delta_g_kj_per_mol": -34, "log10_k": 6.0}
{"reaction": "C=C(C)C1C=C1 + BrBr (bromine) → CC(Br)(CBr)C1C=C1", "type": "addition of bromine to the C=C bond", "heat_of_reaction_kj_per_mol": -127, "delta_g_kj_per_mol": -77, "log10_k": 13.5}
{"reaction": "C=C(C)C1C=C1 + O (water) → CC(CO)C1C=C1", "type": "addition of water to the C=C bond", "heat_of_reaction_kj_per_mol": -23, "delta_g_kj_per_mol": 25, "log10_k": -4.4}
{"reaction": "C=C(C)C1C=C1 + C (methane) → C=CC1C=C1 + CC (ethane)", "type": "exchange of groups with methane", "heat_of_reaction_kj_per_mol": 22, "delta_g_kj_per_mol": 19, "log10_k": -3.3}
{"reaction": "C=C(C)C1C=C1 + Br (hydrogen bromide) → C=C(C)C1CC1Br", "type": "addition of hydrogen bromide to the C=C bond", "heat_of_reaction_kj_per_mol": -167, "delta_g_kj_per_mol": -120, "log10_k": 21.1}
{"reaction": "C=C(C)C1C=C1 + ClCl (chlorine) → C=C(C)C1(Cl)C=C1 + Cl (hydrogen chloride)", "type": "chlorination of a saturated carbon", "heat_of_reaction_kj_per_mol": -138, "delta_g_kj_per_mol": -135, "log10_k": 23.6}
{"reaction": "C=C(C)C1C=C1 + [H][H] (hydrogen) → C=C(C)C1CC1 (isopropenylcyclopropane)", "type": "hydrogenation of the C=C bond", "heat_of_reaction_kj_per_mol": -224, "delta_g_kj_per_mol": -186, "log10_k": 32.5}
{"reaction": "C=C(C)C1C=C1 + Cl (hydrogen chloride) → C=C(C)C1CC1Cl", "type": "addition of hydrogen chloride to the C=C bond", "heat_of_reaction_kj_per_mol": -160, "delta_g_kj_per_mol": -113, "log10_k": 19.9}